# Conformers, computed (gas phase, atoms numbered as in the SMILES, hydrogens last, from a machine-learned potential, ±0.004 eV)

## COC(=O)c1c[nH]c2cc(C3CC3)ccc12

conformer: shape | energy above the lowest (eV)
1: C1-O2-C3-O4 0°; O2-C3-C5-C6 180°; C9-C10-C11-C12 -143° | 0.000
2: C1-O2-C3-O4 0°; O2-C3-C5-C6 0°; C9-C10-C11-C12 35° | 0.001
3: C1-O2-C3-O4 0°; O2-C3-C5-C6 180°; C9-C10-C11-C12 34° | 0.011
4: C1-O2-C3-O4 0°; O2-C3-C5-C6 -1°; C9-C10-C11-C12 -51° | 0.024
5: C1-O2-C3-O4 0°; O2-C3-C5-C6 180°; C9-C10-C11-C12 -54° | 0.035

## C#C[C@H](C=C)O/C=C/OC(F)(F)F

1: C2-C3-C4-C5 118°; C2-C3-O6-C7 -70°; C3-O6-C7-C8 1°; C7-C8-O9-C10 -122°; C8-O9-C10-F11 -59° | 0.000
2: C2-C3-C4-C5 119°; C2-C3-O6-C7 -72°; C3-O6-C7-C8 5°; C7-C8-O9-C10 120°; C8-O9-C10-F11 176° | 0.005
3: C2-C3-C4-C5 4°; C2-C3-O6-C7 -68°; C3-O6-C7-C8 -161°; C7-C8-O9-C10 -129°; C8-O9-C10-F11 -58° | 0.041
4: C2-C3-C4-C5 3°; C2-C3-O6-C7 61°; C3-O6-C7-C8 -178°; C7-C8-O9-C10 180°; C8-O9-C10-F11 180° | 0.058
5: C2-C3-C4-C5 12°; C2-C3-O6-C7 63°; C3-O6-C7-C8 -1°; C7-C8-O9-C10 177°; C8-O9-C10-F11 -59° | 0.064

## O=C(NCCO)NOC(F)(F)F

1: O1-C2-N3-C4 -1°; C2-N3-C4-C5 -81°; N3-C4-C5-O6 -61°; C4-C5-O6-H18 75°; O1-C2-N7-O8 -157° | 0.000
2: O1-C2-N3-C4 2°; C2-N3-C4-C5 -153°; N3-C4-C5-O6 -55°; C4-C5-O6-H18 -74°; O1-C2-N7-O8 -157° | 0.011
3: O1-C2-N3-C4 3°; C2-N3-C4-C5 -84°; N3-C4-C5-O6 -61°; C4-C5-O6-H18 74°; O1-C2-N7-O8 156° | 0.014
4: O1-C2-N3-C4 2°; C2-N3-C4-C5 82°; N3-C4-C5-O6 -179°; C4-C5-O6-H18 75°; O1-C2-N7-O8 156° | 0.048
5: O1-C2-N3-C4 -11°; C2-N3-C4-C5 -109°; N3-C4-C5-O6 64°; C4-C5-O6-H18 -173°; O1-C2-N7-O8 -157° | 0.110

## C=C/C=C\C=C/C#N

1: C1-C2-C3-C4 -179°; C3-C4-C5-C6 -180° | 0.000
2: C1-C2-C3-C4 43°; C3-C4-C5-C6 -174° | 0.124
3: C1-C2-C3-C4 -178°; C3-C4-C5-C6 50° | 0.184

## O=[N+]([O-])c1ccc(/N=C/C=C\C(F)(F)F)cc1

1: O1-N2-C4-C5 -180°; C6-C7-N8-C9 -94°; N8-C9-C10-C11 -180°; C10-C11-C12-F13 180° | 0.000
2: O1-N2-C4-C5 0°; C6-C7-N8-C9 89°; N8-C9-C10-C11 -177°; C10-C11-C12-F13 -92° | 0.015
3: O1-N2-C4-C5 180°; C6-C7-N8-C9 -49°; N8-C9-C10-C11 -38°; C10-C11-C12-F13 -38° | 0.147
4: O1-N2-C4-C5 -180°; C6-C7-N8-C9 -94°; N8-C9-C10-C11 -42°; C10-C11-C12-F13 -155° | 0.190

## O=[N+]([O-])c1ccc(/N=C\C=C/C(F)(F)F)cc1

1: O1-N2-C4-C5 -179°; C6-C7-N8-C9 -68°; N8-C9-C10-C11 173°; C10-C11-C12-F13 -175° | 0.000
2: O1-N2-C4-C5 -180°; C6-C7-N8-C9 -92°; N8-C9-C10-C11 -180°; C10-C11-C12-F13 -60° | 0.002
3: O1-N2-C4-C5 -180°; C6-C7-N8-C9 69°; N8-C9-C10-C11 76°; C10-C11-C12-F13 10° | 0.161